Deprotonation enthalpies (calculated, isolated molecules, 298.15 K, from a machine-learned potential, ±3 kJ/mol)

OB(O)N1CCCC2SCC(CCCn3cnnn3)CC21

ion formed: atom; deprotonation enthalpy (kJ/mol)
- [O-]B(O)N1CCCC2SCC(CCCn3cnnn3)CC21: O; 1457

CC(C)C1OC1c1ccc(N)cc1

- CC(C)C1OC1c1ccc([NH-])cc1: N; 1517

C#Cc1c(CN)c(N=CC2SC2S)cc(C(=O)O)c1NO

- C#Cc1c(CN)c(N=CC2SC2S)cc(C(=O)[O-])c1NO: O; 1353
- C#Cc1c(CN)c(N=CC2SC2S)cc(C(=O)O)c1[N-]O: N; 1401
- [C-]#Cc1c(CN)c(N=CC2SC2S)cc(C(=O)O)c1NO: C; 1477